Conformers, computed (isolated molecules, atoms numbered as in the SMILES, hydrogens last, machine-learned potential, ±0.1 kcal/mol)

**CNc1ccc2c(c1)C[C@@H](OC(F)(F)F)CC2**

| conformer | shape | energy above the lowest (kcal/mol) |
| --- | --- | --- |
| 1 | C1-N2-C3-C4 165°; C9-C10-O11-C12 -135°; C10-O11-C12-F13 63° | 0.00 |
| 2 | C1-N2-C3-C4 165°; C9-C10-O11-C12 -104°; C10-O11-C12-F13 56° | 0.09 |
| 3 | C1-N2-C3-C4 18°; C9-C10-O11-C12 -138°; C10-O11-C12-F13 -177° | 0.22 |
| 4 | C1-N2-C3-C4 -18°; C9-C10-O11-C12 -103°; C10-O11-C12-F13 58° | 0.32 |
| 5 | C1-N2-C3-C4 -165°; C9-C10-O11-C12 -68°; C10-O11-C12-F13 -45° | 0.68 |

**N[C@@H]1CC[C@@H](CO)C1**

| conformer | shape | energy above the lowest (kcal/mol) |
| --- | --- | --- |
| 1 | H9-N1-C2-C3 -66°; C4-C5-C6-O7 58°; C5-C6-O7-H19 -177° | 0.00 |
| 2 | H9-N1-C2-C3 -68°; C4-C5-C6-O7 59°; C5-C6-O7-H19 -66° | 0.06 |
| 3 | H9-N1-C2-C3 179°; C4-C5-C6-O7 63°; C5-C6-O7-H19 -178° | 0.69 |
| 4 | H9-N1-C2-C3 176°; C4-C5-C6-O7 -179°; C5-C6-O7-H19 62° | 0.69 |
| 5 | H9-N1-C2-C3 58°; C4-C5-C6-O7 -175°; C5-C6-O7-H19 -178° | 1.01 |

**N[C@@H]1CC[C@H](CO)C1**

| conformer | shape | energy above the lowest (kcal/mol) |
| --- | --- | --- |
| 1 | H9-N1-C2-C3 -174°; C4-C5-C6-O7 -55°; C5-C6-O7-H19 -17°; hydrogen bond O7-H···N1 1.91 Å | 0.00 |
| 2 | H9-N1-C2-C3 -76°; C4-C5-C6-O7 -60°; C5-C6-O7-H19 -63° | 3.05 |
| 3 | H9-N1-C2-C3 178°; C4-C5-C6-O7 174°; C5-C6-O7-H19 65° | 3.69 |
| 4 | H9-N1-C2-C3 -179°; C4-C5-C6-O7 179°; C5-C6-O7-H19 62° | 4.24 |
| 5 | H9-N1-C2-C3 62°; C4-C5-C6-O7 179°; C5-C6-O7-H19 -179° | 4.44 |